# Bonds broken and formed, calculated (isolated molecules, 298.15 K, bond dissociation enthalpies in kcal/mol, machine-learned potential, ±0.6 kcal/mol)

C#CCC(=O)c1cccc(C(N)=O)c1 + N → C#CCN + NC(=O)c1cccc(C=O)c1; broken C-C in C#CCC(=O)c1cccc(C(N)=O)c1 72.0, N-H in N 107.2; formed C-N in C#CCN 73.8, C-H in NC(=O)c1cccc(C=O)c1 91.3; ΔH 179.2 - 165.1 = 14.1 kcal/mol